**Calculated vibrations of CCO[C@H]1C[C@@H](C(=O)N[C@H]2CCCCOC2)CO1, C13H23NO4 (isolated molecules, harmonic)**

Harmonic vibrations (cm^-1): 24, 41, 62, 76, 80, 90, 111, 148, 156, 176, 200, 220, 249, 261, 280, 296, 335, 358, 360, 397, 442, 451, 488, 560, 574, 601, 660, 700, 727, 768, 772, 800, 827, 830, 850, 870, 881, 909, 929, 937, 960, 964, 1006, 1013, 1016, 1036, 1040, 1047, 1081, 1087, 1098, 1104, 1140, 1150, 1154, 1157, 1187, 1193, 1214, 1218, 1245, 1255, 1280, 1286, 1298, 1308, 1309, 1324, 1324, 1336, 1361, 1365, 1369, 1373, 1379, 1396, 1401, 1404, 1407, 1413, 1422, 1444, 1488, 1489, 1493, 1494, 1496, 1506, 1514, 1520, 1529, 1537, 1561, 1727, 3002, 3009, 3022, 3026, 3030, 3035, 3045, 3050, 3062, 3070, 3070, 3077, 3080, 3084, 3086, 3092, 3098, 3118, 3122, 3136, 3140, 3141, 3535
Zero-point energy: 954.3 kJ/mol
Entropy at 298.15 K (vibrations below 60 cm^-1 counted as 60): 564.7 J/(mol K)
Rotational constants (GHz): 0.553, 0.352, 0.256